# Computed bond dissociation enthalpies (gas phase, 298.15 K, ±0.5 kcal/mol)

## COC(=O)N1CCC(Br)C1

| bond | radicals formed | bond dissociation enthalpy (kcal/mol) |
| --- | --- | --- |
| C-O | methoxy radical, C[O] + O=[C]N1CCC(Br)C1 | 99.6 |
| C-H | [CH2]OC(=O)N1CCC(Br)C1 + hydrogen atom, [H] | 99.1 |
| C-H | COC(=O)N1CC[C](Br)C1 + hydrogen atom, [H] | 98.3 |
| C-H | COC(=O)N1C[CH]C(Br)C1 + hydrogen atom, [H] | 96.5 |
| C-N | CO[C]=O + BrC1CC[N]C1 | 95.8 |
| C-H | COC(=O)N1[CH]CC(Br)C1 + hydrogen atom, [H] | 93.2 |
| C-H | COC(=O)N1[CH]C(Br)CC1 + hydrogen atom, [H] | 87.5 |
| C-O | methyl radical, [CH3] + [O]C(=O)N1CCC(Br)C1 | 86.9 |
| C-Br | COC(=O)N1C[CH]CC1 + bromine atom, [Br] | 70.1 |

## COC(=O)N1CCC(C#N)C1

| bond | radicals formed | bond dissociation enthalpy (kcal/mol) |
| --- | --- | --- |
| C-C | COC(=O)N1C[CH]CC1 + [C]#N | 118.0 |
| C-H | COC(=O)N1C[CH]C(C#N)C1 + hydrogen atom, [H] | 100.3 |
| C-O | methoxy radical, C[O] + N#CC1CCN([C]=O)C1 | 99.8 |
| C-H | [CH2]OC(=O)N1CCC(C#N)C1 + hydrogen atom, [H] | 99.4 |
| C-N | CO[C]=O + N#CC1CC[N]C1 | 95.3 |
| C-H | COC(=O)N1[CH]C(C#N)CC1 + hydrogen atom, [H] | 92.5 |
| C-H | COC(=O)N1[CH]CC(C#N)C1 + hydrogen atom, [H] | 92.5 |
| C-H | COC(=O)N1CC[C](C#N)C1 + hydrogen atom, [H] | 90.5 |
| C-O | methyl radical, [CH3] + N#CC1CCN(C([O])=O)C1 | 87.5 |

## COC(=O)N1CCC(C(=O)O)C1

| bond | radicals formed | bond dissociation enthalpy (kcal/mol) |
| --- | --- | --- |
| O-H | COC(=O)N1CCC(C([O])=O)C1 + hydrogen atom, [H] | 109.7 |
| C-O | COC(=O)N1CCC([C]=O)C1 + hydroxyl radical, [OH] | 109.6 |
| C-H | COC(=O)N1C[CH]C(C(=O)O)C1 + hydrogen atom, [H] | 100.4 |
| C-O | methoxy radical, C[O] + O=[C]N1CCC(C(=O)O)C1 | 99.3 |
| C-H | [CH2]OC(=O)N1CCC(C(=O)O)C1 + hydrogen atom, [H] | 99.1 |
| C-N | CO[C]=O + O=C(O)C1CC[N]C1 | 95.6 |
| C-H | COC(=O)N1[CH]CC(C(=O)O)C1 + hydrogen atom, [H] | 92.8 |
| C-H | COC(=O)N1[CH]C(C(=O)O)CC1 + hydrogen atom, [H] | 91.6 |
| C-H | COC(=O)N1CC[C](C(=O)O)C1 + hydrogen atom, [H] | 90.9 |
| C-C | COC(=O)N1C[CH]CC1 + O=[C]O | 90.7 |
| C-O | methyl radical, [CH3] + [O]C(=O)N1CCC(C(=O)O)C1 | 86.7 |

## COC(=O)N1CCC(C(C)=O)C1

| bond | radicals formed | bond dissociation enthalpy (kcal/mol) |
| --- | --- | --- |
| C-O | methoxy radical, C[O] + CC(=O)C1CCN([C]=O)C1 | 99.5 |
| C-H | COC(=O)N1C[CH]C(C(C)=O)C1 + hydrogen atom, [H] | 99.5 |
| C-H | [CH2]OC(=O)N1CCC(C(C)=O)C1 + hydrogen atom, [H] | 99.1 |
| C-N | CO[C]=O + CC(=O)C1CC[N]C1 | 96.4 |
| C-H | [CH2]C(=O)C1CCN(C(=O)OC)C1 + hydrogen atom, [H] | 96.0 |
| C-H | COC(=O)N1[CH]CC(C(C)=O)C1 + hydrogen atom, [H] | 92.6 |
| C-H | COC(=O)N1[CH]C(C(C)=O)CC1 + hydrogen atom, [H] | 90.9 |
| C-H | COC(=O)N1CC[C](C(C)=O)C1 + hydrogen atom, [H] | 89.1 |
| C-O | methyl radical, [CH3] + CC(=O)C1CCN(C([O])=O)C1 | 86.7 |
| C-C | COC(=O)N1CCC([C]=O)C1 + methyl radical, [CH3] | 84.9 |
| C-C | COC(=O)N1C[CH]CC1 + acetyl radical, C[C]=O | 81.7 |

## COC(=O)N1CCC(C(C)C)C1

| bond | radicals formed | bond dissociation enthalpy (kcal/mol) |
| --- | --- | --- |
| C-H | [CH2]C(C)C1CCN(C(=O)OC)C1 + hydrogen atom, [H] | 102.0 |
| C-H | COC(=O)N1C[CH]C(C(C)C)C1 + hydrogen atom, [H] | 99.3 |
| C-O | methoxy radical, C[O] + CC(C)C1CCN([C]=O)C1 | 99.0 |
| C-H | [CH2]OC(=O)N1CCC(C(C)C)C1 + hydrogen atom, [H] | 98.9 |
| C-H | COC(=O)N1CCC([C](C)C)C1 + hydrogen atom, [H] | 97.7 |
| C-H | COC(=O)N1CC[C](C(C)C)C1 + hydrogen atom, [H] | 97.7 |
| C-N | CO[C]=O + CC(C)C1CC[N]C1 | 96.6 |
| C-H | COC(=O)N1[CH]C(C(C)C)CC1 + hydrogen atom, [H] | 92.2 |
| C-H | COC(=O)N1[CH]CC(C(C)C)C1 + hydrogen atom, [H] | 92.1 |
| C-C | C[CH]C1CCN(C(=O)OC)C1 + methyl radical, [CH3] | 88.5 |
| C-C | COC(=O)N1C[CH]CC1 + isopropyl radical, C[CH]C | 87.2 |
| C-O | methyl radical, [CH3] + CC(C)C1CCN(C([O])=O)C1 | 85.9 |

## COC(=O)N1CCC(C(N)=O)C1

| bond | radicals formed | bond dissociation enthalpy (kcal/mol) |
| --- | --- | --- |
| N-H | COC(=O)N1CCC(C([NH])=O)C1 + hydrogen atom, [H] | 112.5 |
| C-N | COC(=O)N1CCC([C]=O)C1 + amino radical, [NH2] | 99.1 |
| C-O | methoxy radical, C[O] + NC(=O)C1CCN([C]=O)C1 | 99.0 |
| C-H | [CH2]OC(=O)N1CCC(C(N)=O)C1 + hydrogen atom, [H] | 99.0 |
| C-H | COC(=O)N1C[CH]C(C(N)=O)C1 + hydrogen atom, [H] | 98.4 |
| C-N | CO[C]=O + NC(=O)C1CC[N]C1 | 95.5 |
| C-H | COC(=O)N1[CH]CC(C(N)=O)C1 + hydrogen atom, [H] | 92.3 |
| C-H | COC(=O)N1CC[C](C(N)=O)C1 + hydrogen atom, [H] | 92.2 |
| C-H | COC(=O)N1[CH]C(C(N)=O)CC1 + hydrogen atom, [H] | 91.1 |
| C-O | methyl radical, [CH3] + NC(=O)C1CCN(C([O])=O)C1 | 86.2 |
| C-C | COC(=O)N1C[CH]CC1 + N[C]=O | 85.5 |

## COC(=O)N1CCC(C=O)C1

| bond | radicals formed | bond dissociation enthalpy (kcal/mol) |
| --- | --- | --- |
| C-O | methoxy radical, C[O] + O=[C]N1CCC(C=O)C1 | 99.5 |
| C-H | COC(=O)N1C[CH]C(C=O)C1 + hydrogen atom, [H] | 99.1 |
| C-H | [CH2]OC(=O)N1CCC(C=O)C1 + hydrogen atom, [H] | 99.1 |
| C-N | CO[C]=O + O=CC1CC[N]C1 | 96.0 |
| C-H | COC(=O)N1[CH]CC(C=O)C1 + hydrogen atom, [H] | 92.9 |
| C-H | COC(=O)N1[CH]C(C=O)CC1 + hydrogen atom, [H] | 91.3 |
| C-H | COC(=O)N1CCC([C]=O)C1 + hydrogen atom, [H] | 89.9 |
| C-H | COC(=O)N1CC[C](C=O)C1 + hydrogen atom, [H] | 88.4 |
| C-O | methyl radical, [CH3] + [O]C(=O)N1CCC(C=O)C1 | 86.8 |
| C-C | COC(=O)N1C[CH]CC1 + formyl radical, [CH]=O | 81.9 |

## COC(=O)N1CCC(Cl)C1

| bond | radicals formed | bond dissociation enthalpy (kcal/mol) |
| --- | --- | --- |
| C-O | methoxy radical, C[O] + O=[C]N1CCC(Cl)C1 | 99.5 |
| C-H | [CH2]OC(=O)N1CCC(Cl)C1 + hydrogen atom, [H] | 99.1 |
| C-H | COC(=O)N1C[CH]C(Cl)C1 + hydrogen atom, [H] | 98.4 |
| C-H | COC(=O)N1CC[C](Cl)C1 + hydrogen atom, [H] | 97.3 |
| C-N | CO[C]=O + ClC1CC[N]C1 | 95.8 |
| C-H | COC(=O)N1[CH]CC(Cl)C1 + hydrogen atom, [H] | 93.1 |
| C-H | COC(=O)N1[CH]C(Cl)CC1 + hydrogen atom, [H] | 89.4 |
| C-O | methyl radical, [CH3] + [O]C(=O)N1CCC(Cl)C1 | 86.8 |
| C-Cl | COC(=O)N1C[CH]CC1 + chlorine atom, [Cl] | 84.1 |